**Bonds broken and formed (computed, gas phase, 298.15 K, bond dissociation enthalpies in kcal/mol, from a machine-learned potential, ±0.5 kcal/mol)**

N#CCNC(=O)C(N)O + ammonia (N) -> N#CCNN + NC(O)C=O
Broken: N-C in N#CCNC(=O)C(N)O 102.8, N-H in ammonia (N) 107.2
Formed: N-N in N#CCNN 67.2, C-H in NC(O)C=O 92.9
ΔH = 210.0 - 160.1 = 49.9 kcal/mol